**Conformers, calculated (gas phase, atoms numbered as in the SMILES, hydrogens last, from a machine-learned potential, ±0.004 eV)**

COC(=O)[C@H](Oc1cccc(CO)c1)Oc1cnccn1:

{"conformer": "1", "shape": "C1-O2-C3-O4 -1°; O2-C3-C5-O6 -81°; C3-C5-O6-C7 163°; C5-O6-C7-C8 -172°; C10-C11-C12-O13 134°", "energy_above_the_lowest_ev": 0.000}
{"conformer": "2", "shape": "C1-O2-C3-O4 -1°; O2-C3-C5-O6 -82°; C3-C5-O6-C7 161°; C5-O6-C7-C8 12°; C10-C11-C12-O13 -51°", "energy_above_the_lowest_ev": 0.014}
{"conformer": "3", "shape": "C1-O2-C3-O4 -2°; O2-C3-C5-O6 -58°; C3-C5-O6-C7 -45°; C5-O6-C7-C8 152°; C10-C11-C12-O13 -51°", "energy_above_the_lowest_ev": 0.038}
{"conformer": "4", "shape": "C1-O2-C3-O4 -2°; O2-C3-C5-O6 -54°; C3-C5-O6-C7 -48°; C5-O6-C7-C8 -22°; C10-C11-C12-O13 138°", "energy_above_the_lowest_ev": 0.044}
{"conformer": "5", "shape": "C1-O2-C3-O4 -4°; O2-C3-C5-O6 -21°; C3-C5-O6-C7 159°; C5-O6-C7-C8 16°; C10-C11-C12-O13 51°", "energy_above_the_lowest_ev": 0.067}

COC(=O)[C@H](Oc1csc(NN)c1)C(F)(F)C(N)=O:

{"conformer": "1", "shape": "C1-O2-C3-O4 -1°; O2-C3-C5-O6 -45°; C3-C5-O6-C7 102°; C5-O6-C7-C8 -17°; S9-C10-N11-N12 -31°", "energy_above_the_lowest_ev": 0.000}
{"conformer": "2", "shape": "C1-O2-C3-O4 0°; O2-C3-C5-O6 174°; C3-C5-O6-C7 140°; C5-O6-C7-C8 13°; S9-C10-N11-N12 28°", "energy_above_the_lowest_ev": 0.021}
{"conformer": "3", "shape": "C1-O2-C3-O4 -2°; O2-C3-C5-O6 -51°; C3-C5-O6-C7 118°; C5-O6-C7-C8 135°; S9-C10-N11-N12 -27°", "energy_above_the_lowest_ev": 0.035}
{"conformer": "4", "shape": "C1-O2-C3-O4 0°; O2-C3-C5-O6 169°; C3-C5-O6-C7 129°; C5-O6-C7-C8 -148°; S9-C10-N11-N12 22°", "energy_above_the_lowest_ev": 0.109}
{"conformer": "5", "shape": "C1-O2-C3-O4 -5°; O2-C3-C5-O6 -52°; C3-C5-O6-C7 -27°; C5-O6-C7-C8 145°; S9-C10-N11-N12 -28°", "energy_above_the_lowest_ev": 0.111}

COC(=O)[C@H](Oc1nc(NN)cnc1OC)C(N)=O:

{"conformer": "1", "shape": "C1-O2-C3-O4 4°; O2-C3-C5-O6 -151°; C3-C5-O6-C7 66°; C5-O6-C7-N8 1°; N8-C9-N10-N11 -160°", "energy_above_the_lowest_ev": 0.000}
{"conformer": "2", "shape": "C1-O2-C3-O4 -6°; O2-C3-C5-O6 -23°; C3-C5-O6-C7 -66°; C5-O6-C7-N8 6°; N8-C9-N10-N11 -159°; hydrogen bond N18-H···O4 1.95 Å", "energy_above_the_lowest_ev": 0.036}
{"conformer": "3", "shape": "C1-O2-C3-O4 4°; O2-C3-C5-O6 21°; C3-C5-O6-C7 65°; C5-O6-C7-N8 -1°; N8-C9-N10-N11 26°; hydrogen bond N18-H···O4 2.21 Å", "energy_above_the_lowest_ev": 0.110}
{"conformer": "4", "shape": "C1-O2-C3-O4 1°; O2-C3-C5-O6 53°; C3-C5-O6-C7 170°; C5-O6-C7-N8 2°; N8-C9-N10-N11 -19°", "energy_above_the_lowest_ev": 0.116}
{"conformer": "5", "shape": "C1-O2-C3-O4 2°; O2-C3-C5-O6 -166°; C3-C5-O6-C7 169°; C5-O6-C7-N8 -5°; N8-C9-N10-N11 29°", "energy_above_the_lowest_ev": 0.172}

COC(=O)[C@H](Oc1ncccc1C(C)(C)CN)c1cnncc1Br:

{"conformer": "1", "shape": "C1-O2-C3-O4 4°; O2-C3-C5-O6 27°; C3-C5-O6-C7 66°; C5-O6-C7-N8 -3°; C11-C12-C13-C14 -118°", "energy_above_the_lowest_ev": 0.000}
{"conformer": "2", "shape": "C1-O2-C3-O4 1°; O2-C3-C5-O6 169°; C3-C5-O6-C7 85°; C5-O6-C7-N8 10°; C11-C12-C13-C14 122°", "energy_above_the_lowest_ev": 0.063}
{"conformer": "3", "shape": "C1-O2-C3-O4 0°; O2-C3-C5-O6 171°; C3-C5-O6-C7 81°; C5-O6-C7-N8 7°; C11-C12-C13-C14 2°", "energy_above_the_lowest_ev": 0.077}
{"conformer": "4", "shape": "C1-O2-C3-O4 1°; O2-C3-C5-O6 164°; C3-C5-O6-C7 99°; C5-O6-C7-N8 11°; C11-C12-C13-C14 -120°", "energy_above_the_lowest_ev": 0.095}
{"conformer": "5", "shape": "C1-O2-C3-O4 -5°; O2-C3-C5-O6 -28°; C3-C5-O6-C7 -59°; C5-O6-C7-N8 0°; C11-C12-C13-C14 -4°", "energy_above_the_lowest_ev": 0.101}